# Computed conformers (gas phase, atoms numbered as in the SMILES, hydrogens last, from a machine-learned potential, ±0.1 kcal/mol)

## CC[C@@](N)(C#N)c1ccc(F)cc1

conformer: shape | energy above the lowest (kcal/mol)
1: C1-C2-C3-N4 -180°; C2-C3-N4-H19 179°; C2-C3-C7-C8 71° | 0.00
2: C1-C2-C3-N4 -60°; C2-C3-N4-H19 -179°; C2-C3-C7-C8 83° | 0.47
3: C1-C2-C3-N4 62°; C2-C3-N4-H19 176°; C2-C3-C7-C8 96° | 1.04
4: C1-C2-C3-N4 -177°; C2-C3-N4-H19 -174°; C2-C3-C7-C8 -114° | 2.73

## CC[C@@](N)(C#N)c1ccc(N)cc1

1: C1-C2-C3-N4 -180°; C2-C3-N4-H19 180°; C2-C3-C7-C8 72°; C9-C10-N11-H23 157° | 0.00
2: C1-C2-C3-N4 -59°; C2-C3-N4-H19 -177°; C2-C3-C7-C8 81°; C9-C10-N11-H23 -26° | 0.56
3: C1-C2-C3-N4 63°; C2-C3-N4-H19 177°; C2-C3-C7-C8 96°; C9-C10-N11-H23 26° | 1.03
4: C1-C2-C3-N4 -176°; C2-C3-N4-H19 -56°; C2-C3-C7-C8 65°; C9-C10-N11-H23 27° | 2.57
5: C1-C2-C3-N4 -58°; C2-C3-N4-H19 -60°; C2-C3-C7-C8 68°; C9-C10-N11-H23 158° | 3.24